Calculated enthalpies of isomers of C13H17NO (isolated molecules, 298.15 K, ±0.2 kcal/mol)

isomer: relative enthalpy (kcal/mol)
- Nc1ccc([C@H]2CC[C@H](C=O)CC2)cc1: 0.0
- Nc1ccc([C@H]2CC[C@@H](C=O)CC2)cc1: 0.3